## Computed conformers (isolated molecules, atoms numbered as in the SMILES, hydrogens last, ±0.1 kcal/mol)

### C(=C/n1ncnn1)/N=C/c1nncc2ccccc12

conformer	shape	energy above the lowest (kcal/mol)
1	C1-C2-N3-N4 180°; C2-C1-N8-C9 -180°; N8-C9-C10-N11 -180°	0.00
2	C1-C2-N3-N4 0°; C2-C1-N8-C9 180°; N8-C9-C10-N11 180°	0.28

### C(=C/n1ncnn1)/N=C\c1nncc2ccccc12

conformer	shape	energy above the lowest (kcal/mol)
1	C1-C2-N3-N4 159°; C2-C1-N8-C9 83°; N8-C9-C10-N11 45°	0.00
2	C1-C2-N3-N4 -10°; C2-C1-N8-C9 79°; N8-C9-C10-N11 44°	0.86
3	C1-C2-N3-N4 -22°; C2-C1-N8-C9 136°; N8-C9-C10-N11 123°	1.59

### C(=N/C=C/n1ncnn1)/c1nncc2ccccc12

conformer	shape	energy above the lowest (kcal/mol)
1	C1-N2-C3-C4 167°; C3-C4-N5-N6 1°; N2-C1-C10-N11 126°	0.00
2	C1-N2-C3-C4 -176°; C3-C4-N5-N6 2°; N2-C1-C10-N11 39°	0.29
3	C1-N2-C3-C4 168°; C3-C4-N5-N6 -174°; N2-C1-C10-N11 126°	0.52

### C=CC1CCN(C#N)CC1

conformer	shape	energy above the lowest (kcal/mol)
1	C1-C2-C3-C4 119°	0.00
2	C1-C2-C3-C4 2°	0.35
3	C1-C2-C3-C4 135°	1.71
4	C1-C2-C3-C4 -9°	1.77
5	C1-C2-C3-C4 -118°	1.80

### O/N=C/[C@@H]1CC[C@@](CCCc2nccc(Cl)n2)(C(F)F)C1

conformer	shape	energy above the lowest (kcal/mol)
1	H22-O1-N2-C3 180°; N2-C3-C4-C5 -121°; C6-C7-C8-C9 -173°; C7-C8-C9-C10 162°; C8-C9-C10-C11 -68°	0.00
2	H22-O1-N2-C3 179°; N2-C3-C4-C5 1°; C6-C7-C8-C9 69°; C7-C8-C9-C10 -162°; C8-C9-C10-C11 62°	0.34
3	H22-O1-N2-C3 -177°; N2-C3-C4-C5 121°; C6-C7-C8-C9 41°; C7-C8-C9-C10 -175°; C8-C9-C10-C11 59°	0.35
4	H22-O1-N2-C3 -179°; N2-C3-C4-C5 119°; C6-C7-C8-C9 -177°; C7-C8-C9-C10 172°; C8-C9-C10-C11 178°	0.97
5	H22-O1-N2-C3 178°; N2-C3-C4-C5 -1°; C6-C7-C8-C9 163°; C7-C8-C9-C10 67°; C8-C9-C10-C11 62°	1.81